## Computed enthalpies of homolysis (gas phase, 298.15 K, some bonds left out, from a machine-learned potential, ±0.6 kcal/mol)

### COC(=O)C1CN(N(C)C)CCO1

bond: radicals formed; enthalpy of homolysis (kcal/mol)
C-H: [CH2]OC(=O)C1CN(N(C)C)CCO1 + [H]; 98.7
C-O: C[O] + CN(C)N1CCOC([C]=O)C1; 98.6
C-H: COC(=O)C1CN(N(C)C)C[CH]O1 + [H]; 97.6
C-H: COC(=O)C1CN(N(C)C)[CH]CO1 + [H]; 93.2
C-H: COC(=O)C1[CH]N(N(C)C)CCO1 + [H]; 93.0
C-H: [CH2]N(C)N1CCOC(C(=O)OC)C1 + [H]; 92.0
C-C: CO[C]=O + CN(C)N1C[CH]OCC1; 88.6
C-O: [CH3] + CN(C)N1CCOC(C([O])=O)C1; 87.0
C-N: C[N]N1CCOC(C(=O)OC)C1 + [CH3]; 63.9
N-N: COC(=O)C1C[N]CCO1 + C[N]C; 57.3

### CC(=O)Nc1cccnc1ON=O

C-H: CC(=O)Nc1c[c]cnc1ON=O + [H]; 114.1
C-H: CC(=O)Nc1[c]ccnc1ON=O + [H]; 113.4
C-N: CC([NH])=O + O=NOc1[c]cccn1; 113.0
C-H: CC(=O)Nc1cc[c]nc1ON=O + [H]; 109.4
N-H: CC(=O)[N]c1cccnc1ON=O + [H]; 99.6
C-H: [CH2]C(=O)Nc1cccnc1ON=O + [H]; 97.9
C-C: [CH3] + O=[C]Nc1cccnc1ON=O; 88.9
C-N: C[C]=O + [NH]c1cccnc1ON=O; 83.7
C-O: CC(=O)Nc1[c]nccc1 + [O]N=O; 71.6
N-O: CC(=O)Nc1cccnc1[O] + [N]=O; 15.3

### CC(=O)OCOCC(F)(F)F

C-F: CC(=O)OCOC[C](F)F + [F]; 127.7
C-H: CC(=O)O[CH]OCC(F)(F)F + [H]; 99.8
C-H: [CH2]C(=O)OCOCC(F)(F)F + [H]; 98.7
C-H: CC(=O)OCO[CH]C(F)(F)F + [H]; 97.8
C-O: C[C]=O + [O]COCC(F)(F)F; 96.9
C-C: [CH2]OCOC(C)=O + F[C](F)F; 96.0
C-C: [CH3] + O=[C]OCOCC(F)(F)F; 95.9
C-O: CC([O])=O + [CH2]OCC(F)(F)F; 90.7
C-O: [CH2]OC(C)=O + [O]CC(F)(F)F; 90.0
C-O: CC(=O)OC[O] + [CH2]C(F)(F)F; 84.4

### O=Cc1cccc(NC(=O)Cc2ccccc2)c1

C-H: O=Cc1[c]c(NC(=O)Cc2ccccc2)ccc1 + [H]; 114.2
C-H: O=Cc1[c]ccc(NC(=O)Cc2ccccc2)c1 + [H]; 114.1
C-H: O=Cc1cc[c]c(NC(=O)Cc2ccccc2)c1 + [H]; 113.4
C-H: O=Cc1cccc(NC(=O)Cc2cc[c]cc2)c1 + [H]; 113.1
C-H: O=Cc1c[c]cc(NC(=O)Cc2ccccc2)c1 + [H]; 112.9
C-H: O=Cc1cccc(NC(=O)Cc2[c]cccc2)c1 + [H]; 112.9
C-H: O=Cc1cccc(NC(=O)Cc2c[c]ccc2)c1 + [H]; 112.9
C-N: O=Cc1c[c]ccc1 + [NH]C(=O)Cc1ccccc1; 112.3
C-C: [CH2]C(=O)Nc1cccc(C=O)c1 + [c]1ccccc1; 100.6
N-H: O=Cc1cccc([N]C(=O)Cc2ccccc2)c1 + [H]; 100.0
C-C: [CH]=O + O=C(Cc1ccccc1)Nc1c[c]ccc1; 99.5
C-H: O=[C]c1cccc(NC(=O)Cc2ccccc2)c1 + [H]; 91.2
C-N: [NH]c1cccc(C=O)c1 + O=[C]Cc1ccccc1; 86.5
C-H: O=Cc1cccc(NC(=O)[CH]c2ccccc2)c1 + [H]; 86.2
C-C: O=[C]Nc1cccc(C=O)c1 + [CH2]c1ccccc1; 77.1

### C[Si](C)(C)N1C=CCC1

C-H: C[Si](C)(C)N1C=[C]CC1 + [H]; 117.4
C-H: C[Si](C)(C)N1[C]=CCC1 + [H]; 114.5
C-H: [CH2][Si](C)(C)N1C=CCC1 + [H]; 101.2
C-Si: [CH3] + C[Si](C)N1C=CCC1; 91.5
C-H: C[Si](C)(C)N1[CH]CC=C1 + [H]; 88.0
N-Si: C[Si](C)C + C1=C[N]CC1; 85.3
C-H: C[Si](C)(C)N1C=C[CH]C1 + [H]; 79.8

### [N-]=[N+]=NC(=O)c1ncccc1CN

C-H: [N-]=[N+]=NC(=O)c1nc[c]cc1CN + [H]; 113.2
C-H: [N-]=[N+]=NC(=O)c1ncc[c]c1CN + [H]; 112.4
C-H: [N-]=[N+]=NC(=O)c1n[c]ccc1CN + [H]; 107.8
N-H: [N-]=[N+]=NC(=O)c1ncccc1C[NH] + [H]; 99.7
C-C: [N-]=[N+]=NC(=O)c1[c]cccn1 + [CH2]N; 96.8
C-C: [N-]=[N+]=N[C]=O + NCc1[c]nccc1; 95.6
C-H: [N-]=[N+]=NC(=O)c1ncccc1[CH]N + [H]; 79.0
C-N: [N]=[N+]=[N-] + NCc1cccnc1[C]=O; 78.3
C-N: [CH2]c1cccnc1C(=O)N=[N+]=[N-] + [NH2]; 74.6